Bond dissociation enthalpies of C#CC(N)(C(=O)OC)c1cccc(OC2CCCCC2)n1 (calculated, isolated molecules, 298.15 K, from a machine-learned potential, ±3 kJ/mol)

| bond | radicals formed | bond dissociation enthalpy (kJ/mol) |
| --- | --- | --- |
| C-H | [C]#CC(N)(C(=O)OC)c1cccc(OC2CCCCC2)n1 + hydrogen atom ([H]) | 559 |
| C-H | C#CC(N)(C(=O)OC)c1[c]ccc(OC2CCCCC2)n1 + hydrogen atom ([H]) | 484 |
| C-H | C#CC(N)(C(=O)OC)c1cc[c]c(OC2CCCCC2)n1 + hydrogen atom ([H]) | 481 |
| C-H | C#CC(N)(C(=O)OC)c1c[c]cc(OC2CCCCC2)n1 + hydrogen atom ([H]) | 469 |
| C-O | C#CC(N)(C(=O)OC)c1ccc[c]n1 + [O]C1CCCCC1 | 438 |
| N-H | C#CC([NH])(C(=O)OC)c1cccc(OC2CCCCC2)n1 + hydrogen atom ([H]) | 433 |
| C-H | C#CC(N)(C(=O)O[CH2])c1cccc(OC2CCCCC2)n1 + hydrogen atom ([H]) | 416 |
| C-H | C#CC(N)(C(=O)OC)c1cccc(OC2CC[CH]CC2)n1 + hydrogen atom ([H]) | 415 |
| C-H | C#CC(N)(C(=O)OC)c1cccc(OC2C[CH]CCC2)n1 + hydrogen atom ([H]) | 414 |
| C-H | C#CC(N)(C(=O)OC)c1cccc(OC2[CH]CCCC2)n1 + hydrogen atom ([H]) | 413 |
| C-H | C#CC(N)(C(=O)OC)c1cccc(O[C]2CCCCC2)n1 + hydrogen atom ([H]) | 411 |
| C-O | C#CC(N)([C]=O)c1cccc(OC2CCCCC2)n1 + methoxy radical (C[O]) | 411 |
| C-C | [C]#C + COC(=O)[C](N)c1cccc(OC2CCCCC2)n1 | 403 |
| C-O | C#CC(N)(C([O])=O)c1cccc(OC2CCCCC2)n1 + methyl radical ([CH3]) | 358 |
| C-O | C#CC(N)(C(=O)OC)c1cccc([O])n1 + [CH]1CCCCC1 | 320 |
| C-C | C#C[C](N)C(=O)OC + [c]1cccc(OC2CCCCC2)n1 | 295 |
| C-N | C#C[C](C(=O)OC)c1cccc(OC2CCCCC2)n1 + amino radical ([NH2]) | 273 |
| C-C | C#C[C](N)c1cccc(OC2CCCCC2)n1 + CO[C]=O | 247 |